## Heats of reaction, calculated (gas phase, 298.15 K, ±0.02 eV)

reaction: reaction enthalpy (eV), Gibbs energy of reaction (eV)
- CCC(C)C(N)=O + C ⇌ CCC(C)C + NC=O: 0.389, 0.317
- CCC(C)C(N)=O + C ⇌ CC + CC(C)C(N)=O: 0.136, 0.104
- CCC(C)C(N)=O + O ⇌ CCC(C)C(=O)O + N: 0.037, 0.070
- CCC(C)C(N)=O + ClCl ⇌ CC(Cl)C(C)C(N)=O + Cl: -1.351, -1.307
- CCC(C)C(N)=O + ClCl ⇌ CCC(C)(Cl)C(N)=O + Cl: -1.406, -1.335
- CCC(C)C1CCC1 + C ⇌ CC1CCC1 + CCCC: 0.195, 0.115
- CCC(C)C1CCC1 + ClCl ⇌ CC(Cl)C(C)C1CCC1 + Cl: -1.392, -1.355
- CCC(C)C1CCC1 + [H][H] ⇌ CCCCC(C)CC: -1.418, -1.127
- CCC(C)C1CCC1 + [H][H] ⇌ CCC(C)C(C)CC: -1.407, -1.087
- CCC(C)C1CCC1 + ClCl ⇌ CCC(C)C1CCC1Cl + Cl: -1.425, -1.406
- CCC(C)C1CCC1 + C ⇌ CC + CCCC1CCC1: 0.186, 0.136
- CCC(C)C1CO1 + ClCl ⇌ CC(CCCl)C1CO1 + Cl: -1.265, -1.236
- CCC(C)C1CO1 + ClCl ⇌ CCC(C)C1OC1Cl + Cl: -1.340, -1.313
- CCC(C)C1CO1 + O ⇌ CCC(C)C(O)CO: -0.897, -0.436
- CCC(C)C1CO1 + C ⇌ CCC + CCC1CO1: 0.183, 0.105
- CCC(C)CC + ClCl ⇌ CCC(C)(Cl)CC + Cl: -1.476, -1.413
- CCC(C)CC + C ⇌ CCC + CCCC: 0.140, 0.088
- CCC(C)CC + ClCl ⇌ CCC(C)CCCl + Cl: -1.268, -1.241
- CCC(C)CC + C ⇌ CC + CCC(C)C: 0.085, 0.057